**Computed geometry (isolated molecules, Å, at the energy minimum)**

22
C10H9NOS
C -1.7731 0.7259 0.7572
H 0.3071 2.3985 1.1262
H -2.0658 1.7663 0.7034
C 1.5285 1.5805 -0.4862
N -4.1807 -3.4422 1.0560
H 3.8611 0.2824 -1.6051
S 1.4672 0.4477 -1.8400
H 1.9087 2.5641 -0.7416
O 1.9619 1.1190 0.7973
C -0.4213 0.3848 0.7446
H -3.7952 0.0013 0.8371
C -2.7467 -0.2579 0.8339
H 3.3963 1.6524 -2.6503
C -0.0451 -0.9535 0.8323
C 3.1800 0.6209 -2.3810
H -0.7275 -2.9839 0.9844
C -1.0119 -1.9443 0.9165
C -3.3674 -2.6201 0.9926
H 1.0039 -1.2070 0.8319
C 0.5882 1.4702 0.6391
H 3.2960 -0.0073 -3.2602
C -2.3642 -1.5980 0.9119
SMILES: CS[C@@H]1O[C@@H]1c1ccc(C#N)cc1